**Isomers (calculated, gas phase, 298.15 K)**

**C11H20BN3O5S2 (±0.9 kcal/mol)**

| isomer | enthalpy above the lowest of these (kcal/mol) |
| --- | --- |
| COB(O)[C@H]1Cc2nsnc2[C@@H](S(N)(=O)=O)[C@@]1(O)C(C)(C)C | 0.0 |
| CO[C@H]1NC[C@]1(CO)C(=O)N[C@@H]1N[C@H]2CSS[C@H]2[C@@H]1B(O)O | 7.4 |

**C9H11F3O2 (±0.6 kcal/mol)**

| isomer | enthalpy above the lowest of these (kcal/mol) |
| --- | --- |
| CC(=O)O[C@H]1CCC=C[C@@H]1C(F)(F)F | 0.0 |
| O=C1OC[C@H](C(F)(F)F)[C@H]1C1CCC1 | 14.0 |
| CC(C)(C)c1occc1OC(F)(F)F | 20.2 |
| C=CC[C@H](C=C)OC(=O)CC(F)(F)F | 26.2 |
| C=C(C)C(=C)CO/C=C\OC(F)(F)F | 57.2 |

**C9H9FN4 (±0.2 kcal/mol)**

| isomer | enthalpy above the lowest of these (kcal/mol) |
| --- | --- |
| F[C@H]1C[C@H](C#Cc2cnccn2)NN1 | 0.0 |
| F[C@H]1C[C@@H](C#Cc2cnccn2)NN1 | 1.1 |

**C14H27N3O3 (±0.9 kcal/mol)**

| isomer | enthalpy above the lowest of these (kcal/mol) |
| --- | --- |
| CCO[C@H]1CC[C@H]1NC[C@@H]1NC[C@H](N(C)C)[C@H]1C(=O)O | 0.0 |
| C=C/C=C\[C@]1(NN)O[C@](NC)(OC)CC[C@H]1CCOC | 38.9 |
| CN[C@]1([N+](=O)[O-])CC[C@@H](CNC2CCCCCC2)CO1 | 39.0 |
| CO[C@H]1C[C@H](C)[C@@H](NN)O[C@H]2[C@@H]1C[C@]1(NO)C[C@@H](C)[C@H]21 | 53.7 |

**C5H9NO4 (±0.5 kcal/mol)**

| isomer | enthalpy above the lowest of these (kcal/mol) |
| --- | --- |
| O=C(O)CNC(=O)CCO | 0.0 |
| O=C(O)CC(=O)NCCO | 0.3 |
| CC(=O)OCC(=O)NCO | 7.0 |
| COC(=O)CC(=O)NCO | 7.4 |

**C7H13NO4S (±0.2 kcal/mol)**

| isomer | enthalpy above the lowest of these (kcal/mol) |
| --- | --- |
| CS(=O)(=O)[C@H](O)C(=O)[C@H]1CCNC1 | 0.0 |
| CS(=O)(=O)[C@H](O)C(=O)[C@@H]1CCNC1 | 0.8 |